Computed geometry (gas phase, Å, at the energy minimum)

14
C5H2F3NO3
F 0.764 1.495 2.477
F -1.391 1.356 2.503
H -2.160 1.076 -0.110
C -0.271 0.707 2.189
C -1.222 0.565 -0.227
O 2.512 -1.601 -1.212
N 1.505 -1.234 -1.790
H -1.101 -0.057 -2.400
C -0.682 -0.018 -1.412
F -0.180 -0.370 2.968
C 0.513 -0.530 -1.030
O 0.775 -0.329 0.272
O 1.240 -1.402 -2.973
C -0.301 0.343 0.744

Structure: O=[N+]([O-])c1ccc(C(F)(F)F)o1

14
C5H6O2S
C -0.243 -0.108 0.521
O -1.875 -1.875 0.769
S 1.167 0.777 -2.939
H -1.323 -0.620 2.251
O -0.328 0.110 -0.823
H 2.805 0.832 -0.236
H 0.506 1.939 -3.026
H -2.294 0.145 0.988
C -1.490 -0.571 1.178
C 1.769 0.546 -0.188
C 0.911 0.514 -1.240
C 1.019 0.137 0.958
H 1.367 0.034 1.970
H -1.990 -1.860 -0.184

Structure: OCc1ccc(S)o1

24
C10H11NO2
C -0.775 0.789 3.015
C 0.163 0.400 -0.455
C 1.463 1.923 -1.910
O -2.271 -1.896 2.631
H 0.788 2.750 -1.699
C -0.556 0.399 1.670
H -2.733 -3.528 0.787
C -1.018 -0.716 1.030
C -1.862 -1.833 1.489
C 0.755 0.579 -1.810
H 1.864 2.056 -2.914
H -1.822 -2.653 -0.407
N -2.126 -2.770 0.540
H 0.723 2.052 0.851
C 0.212 1.119 0.694
H -1.079 1.487 5.150
C 1.708 -0.571 -2.140
O -0.586 -0.725 -0.264
H 2.548 -0.575 -1.445
H 2.099 -0.457 -3.151
H 1.205 -1.534 -2.072
H 2.295 1.969 -1.207
C -0.927 1.176 4.147
H -0.068 0.560 -2.530

Structure: C#Cc1cc(C(C)C)oc1C(N)=O